**Proton affinities of CC(=O)OC(C)(C)CC(=O)O, computed (gas phase, 298.15 K, ±0.02 eV)**

ion formed: atom | proton affinity (eV)
CC(=[OH+])OC(C)(C)CC(=O)O: O | 8.918
CC(=O)[OH+]C(C)(C)CC(=O)O: O | 8.504